Isomers of C15H17NO3 (calculated, isolated molecules, 298.15 K, machine-learned potential, ±3 kJ/mol)

isomer	enthalpy above the lowest of these (kJ/mol)
CC(C)c1ncc2ccccc2c1O[C@H](C)C(=O)O	0.0
N#Cc1ccc(O)c(CO[C@H]2C[C@@H]3CCC[C@@H]3O2)c1	71.0